**Electron affinities of radicals, computed (isolated molecules, 298.15 K, ±0.5 kcal/mol)**

radical: anion | electron affinity (kcal/mol)
CC1([O])SCCCC1N: CC1([O-])SCCCC1N | 61.8
CC1(O)SCCCC1[NH]: CC1(O)SCCCC1[NH-] | 39.0
[O]B(O)C1(N=Nc2ccccc2)CCO1: [O-]B(O)C1(N=Nc2ccccc2)CCO1 | 77.2
[CH2]C(=O)Oc1c[nH]c2cc(OC)ccc12: [CH2-]C(=O)Oc1c[nH]c2cc(OC)ccc12 | 46.6
COc1ccc2c(c1)[N]C=C2OC(C)=O: COc1ccc2c(OC(C)=O)c[n-]c2c1 | 57.1
[NH]CCC1CCC1: [NH-]CCC1CCC1 | 17.2
COC(=O)[CH]N(C=O)CC=O: COC(=O)[CH-]N(C=O)CC=O | 50.5
COC(=O)CN([CH]C=O)C=O: COC(=O)CN(C=O)[CH-]C=O | 49.8
[CH2]C(=O)ON1CCC(OC)C1: [CH2-]C(=O)ON1CCC(OC)C1 | 42.5